Calculated bond dissociation enthalpies (isolated molecules, 298.15 K, ±2 kJ/mol):

**COC(=O)CC(=O)Cl**

bond: radicals formed; bond dissociation enthalpy (kJ/mol)
- C-C: [CH2]C(=O)OC + O=[C]Cl; 332.8
- C-Cl: COC(=O)C[C]=O + [Cl] (chlorine atom); 349.1
- C-C: CO[C]=O + [CH2]C(=O)Cl; 358.9
- C-O: [CH3] (methyl radical) + [O]C(=O)CC(=O)Cl; 377.3
- C-H: COC(=O)[CH]C(=O)Cl + [H] (hydrogen atom); 401.3
- C-H: [CH2]OC(=O)CC(=O)Cl + [H] (hydrogen atom); 419.1
- C-O: C[O] (methoxy radical) + O=[C]CC(=O)Cl; 422.7

**CCOC(C#N)C(=O)Nc1nnsc1NOC**

- N-O: CCOC(C#N)C(=O)Nc1nnsc1[NH] + C[O] (methoxy radical); 173.8
- C-O: CCOC(C#N)C(=O)Nc1nnsc1N[O] + [CH3] (methyl radical); 224.3
- C-C: CCO[CH]C#N + CONc1snnc1N[C]=O; 314.8
- C-O: CC[O] + CONc1snnc1NC(=O)[CH]C#N; 315.0
- N-H: CCOC(C#N)C(=O)Nc1nnsc1[N]OC + [H] (hydrogen atom); 323.4
- C-H: CCO[C](C#N)C(=O)Nc1nnsc1NOC + [H] (hydrogen atom); 338.4
- C-N: CCOC([C]=O)C#N + CONc1snnc1[NH]; 357.0
- C-N: CCOC(C#N)C(=O)Nc1[c]snn1 + CO[NH]; 373.1
- C-O: [CH2]C (ethyl radical) + CONc1snnc1NC(=O)C([O])C#N; 377.4
- C-C: [CH3] (methyl radical) + [CH2]OC(C#N)C(=O)Nc1nnsc1NOC; 379.9
- N-H: CCOC(C#N)C(=O)[N]c1nnsc1NOC + [H] (hydrogen atom); 392.7
- C-H: C[CH]OC(C#N)C(=O)Nc1nnsc1NOC + [H] (hydrogen atom); 407.2
- C-H: [CH2]ONc1snnc1NC(=O)C(C#N)OCC + [H] (hydrogen atom); 416.7
- C-C: CCO[CH]C(=O)Nc1nnsc1NOC + [C]#N; 425.4
- C-H: [CH2]COC(C#N)C(=O)Nc1nnsc1NOC + [H] (hydrogen atom); 430.1
- C-N: CCOC(C#N)C([NH])=O + CONc1[c]nns1; 515.4

**CC(=O)Oc1cccc(P(C)(C)=O)c1**

- C-O: C[C]=O (acetyl radical) + CP(C)(=O)c1cccc([O])c1; 322.1
- C-P: CC(=O)Oc1cccc([P](C)=O)c1 + [CH3] (methyl radical); 357.8
- C-C: [CH3] (methyl radical) + CP(C)(=O)c1cccc(O[C]=O)c1; 392.0
- C-P: CC(=O)Oc1c[c]ccc1 + C[P](C)=O; 408.3
- C-H: [CH2]C(=O)Oc1cccc(P(C)(C)=O)c1 + [H] (hydrogen atom); 411.9
- C-O: CC([O])=O + CP(C)(=O)c1c[c]ccc1; 419.1
- C-H: [CH2]P(C)(=O)c1cccc(OC(C)=O)c1 + [H] (hydrogen atom); 430.3
- C-H: CC(=O)Oc1[c]c(P(C)(C)=O)ccc1 + [H] (hydrogen atom); 467.1
- C-H: CC(=O)Oc1cc[c]c(P(C)(C)=O)c1 + [H] (hydrogen atom); 470.3
- C-H: CC(=O)Oc1c[c]cc(P(C)(C)=O)c1 + [H] (hydrogen atom); 472.4
- C-H: CC(=O)Oc1[c]ccc(P(C)(C)=O)c1 + [H] (hydrogen atom); 476.5

**CC(=O)c1snnc1Br**

- C-Br: CC(=O)c1[c]nns1 + [Br] (bromine atom); 339.7
- C-C: [CH3] (methyl radical) + O=[C]c1snnc1Br; 363.5
- C-H: [CH2]C(=O)c1snnc1Br + [H] (hydrogen atom); 403.2
- C-C: C[C]=O (acetyl radical) + Brc1[c]snn1; 426.8

**CC(C)c1cocc1S(C)(=O)=O**

- C-S: CC(C)c1cocc1[S](=O)=O + [CH3] (methyl radical); 303.0
- C-C: [CH3] (methyl radical) + C[CH]c1cocc1S(C)(=O)=O; 325.3
- C-S: CC(C)c1[c]coc1 + C[S](=O)=O; 373.8
- C-H: C[C](C)c1cocc1S(C)(=O)=O + [H] (hydrogen atom); 374.0
- C-H: [CH2]C(C)c1cocc1S(C)(=O)=O + [H] (hydrogen atom); 426.0
- C-H: [CH2]S(=O)(=O)c1cocc1C(C)C + [H] (hydrogen atom); 436.3
- C-C: C[CH]C (isopropyl radical) + CS(=O)(=O)c1[c]coc1; 464.0
- C-H: CC(C)c1[c]occ1S(C)(=O)=O + [H] (hydrogen atom); 502.5
- C-H: CC(C)c1co[c]c1S(C)(=O)=O + [H] (hydrogen atom); 508.7